# Enthalpies of isomers (computed, gas phase, 298.15 K, from a machine-learned potential, ±1 kJ/mol)

## C13H17NO3Si

isomer	ΔH relative to the lowest isomer listed (kJ/mol)
C[Si](C)(C)[C@H](C=O)/C=C\c1ccc([N+](=O)[O-])cc1	9
C[Si](C)(C)[C@H](C=O)/C=C/c1ccc([N+](=O)[O-])cc1	0

## C7H12O3S

isomer	ΔH relative to the lowest isomer listed (kJ/mol)
COC/C=C\C=C/S(C)(=O)=O	21
COC/C=C/C=C\S(C)(=O)=O	12
COC/C=C\C=C\S(C)(=O)=O	10
COC/C=C/C=C/S(C)(=O)=O	0